Calculated forces (eV/Å, ±0.009) and positions (Å), distorted molecules. Atoms in the order of the SMILES, hydrogens last

F[C@H](Br)CCOC(F)(F)F

Energy above the relaxed shape: 0.370 eV

atom	Fx (eV/Å)	Fy (eV/Å)	Fz (eV/Å)	x (Å)	y (Å)	z (Å)
F1	0.015	0.011	-0.002	2.188	2.377	0.192
C2	0.012	-0.003	0.001	1.024	1.710	-0.049
Br3	-0.004	0.001	-0.003	-0.451	2.942	0.241
C4	-0.031	0.073	-0.062	0.940	0.520	0.873
C5	-0.088	4.878	-3.776	-0.270	-0.347	0.636
O6	0.006	-0.001	-0.124	-0.181	-0.816	-0.723
C7	0.008	0.045	0.000	-1.136	-1.681	-1.088
F8	0.004	-0.010	-0.025	-0.939	-2.009	-2.350
F9	-0.001	0.008	0.002	-2.365	-1.168	-0.971
F10	0.002	-0.017	0.036	-1.117	-2.799	-0.354
H11	-0.010	-0.006	0.016	0.984	1.449	-1.101
H12	0.012	-0.009	0.001	1.845	-0.068	0.717
H13	0.002	0.009	0.020	0.934	0.873	1.904
H14	0.060	-5.070	3.975	-0.266	-1.097	1.231
H15	0.012	0.089	-0.056	-1.195	0.214	0.761

C[Si](C)(C)C(=O)CN

Energy above the relaxed shape: 0.436 eV

atom	Fx (eV/Å)	Fy (eV/Å)	Fz (eV/Å)	x (Å)	y (Å)	z (Å)
C1	-1.983	2.159	0.834	-1.527	-1.515	0.980
Si2	0.343	-0.250	-0.473	-0.174	-0.827	-0.046
C3	1.916	-0.806	-0.263	1.304	-1.915	0.077
C4	-0.299	2.976	-0.364	-0.674	-0.692	-1.822
C5	-1.419	-0.226	-2.694	0.356	0.869	0.680
O6	1.015	0.266	2.750	0.700	0.885	1.814
C7	1.603	0.861	-0.063	0.260	2.131	-0.165
N8	-1.312	-0.674	-0.661	0.716	3.379	0.507
H9	-0.229	-0.878	-0.343	-1.802	-2.507	0.719
H10	1.736	-1.256	0.026	-2.494	-0.847	0.917
H11	0.032	-0.024	-0.138	-1.247	-1.507	2.039
H12	-1.107	-0.363	0.553	2.197	-1.519	-0.506
H13	-0.229	0.155	-0.253	1.668	-2.008	1.114
H14	-0.132	0.854	0.119	1.156	-2.968	-0.271
H15	0.834	-0.652	0.206	-1.552	0.015	-1.935
H16	-0.315	-0.321	0.569	0.106	-0.267	-2.494
H17	-0.469	-1.797	-0.626	-0.995	-1.584	-2.249
H18	0.050	-0.082	-0.095	-0.765	2.263	-0.514
H19	-0.790	0.115	0.607	0.925	1.968	-1.059
H20	0.803	-0.215	0.193	1.639	3.249	0.855
H21	-0.047	0.154	0.117	0.150	3.476	1.339